Calculated enthalpies of homolysis of Oc1cc(C(F)(F)F)[nH]n1 (isolated molecules, 298.15 K, ±0.02 eV)

| bond | radicals formed | enthalpy of homolysis (eV) |
| --- | --- | --- |
| C-O | [OH] + FC(F)(F)c1c[c]n[nH]1 | 5.120 |
| C-C | Oc1c[c][nH]n1 + F[C](F)F | 4.954 |
| C-F | Oc1cc([C](F)F)[nH]n1 + [F] | 5.182 |
| O-H | [O]c1cc(C(F)(F)F)[nH]n1 + [H] | 3.905 |
| C-H | Oc1[c]c(C(F)(F)F)[nH]n1 + [H] | 5.328 |
| N-H | OC1=N[N]C(C(F)(F)F)=C1 + [H] | 4.352 |